A relaxed molecule, computed positions (nm). Atoms in the order of the SMILES, hydrogens last

Positions:
C1 0.0439 0.1939 -0.1016
C2 0.1551 0.1286 -0.0683
C3 0.1944 -0.0038 -0.1268
C4 0.1987 -0.1142 -0.0240
O5 0.2851 -0.1945 -0.0101
O6 0.0943 -0.1124 0.0705
C7 -0.0340 -0.1013 0.0281
O8 -0.0695 -0.1201 -0.0849
C9 -0.1249 -0.0701 0.1437
C10 -0.2604 -0.0250 0.0962
F11 -0.2506 0.0991 0.0417
F12 -0.3438 -0.0153 0.2029
H13 0.0194 0.2891 -0.0569
H14 -0.0255 0.1532 -0.1739
H15 0.2224 0.1710 0.0053
H16 0.2941 -0.0005 -0.1704
H17 0.1236 -0.0333 -0.2042
H18 -0.0807 0.0068 0.2066
H19 -0.1360 -0.1604 0.2039
H20 -0.3056 -0.0907 0.0224

Bonds of each atom but hydrogen, with their lengths:
C1: C2 0.1332, H13 0.1080, H14 0.1082
C2: C1 0.1332, C3 0.1500, H15 0.1084
C3: C2 0.1500, C4 0.1509, H16 0.1089, H17 0.1090
C4: C3 0.1509, O5 0.1188, O6 0.1408
O5: C4 0.1188
O6: C4 0.1408, C7 0.1356
C7: O6 0.1356, O8 0.1199, C9 0.1503
O8: C7 0.1199
C9: C7 0.1503, C10 0.1505, H18 0.1087, H19 0.1091
C10: C9 0.1505, F11 0.1359, F12 0.1358, H20 0.1087
F11: C10 0.1359
F12: C10 0.1358

Double bonds: C1=C2, C4=O5, C7=O8

SMILES: C=CCC(=O)OC(=O)CC(F)F